Electron affinities of radicals (computed, gas phase, 298.15 K, ±2 kJ/mol)

radical: anion; electron affinity (kJ/mol)
N#Cc1cnccc1[NH]: N#Cc1cnccc1[NH-]; 295
N#Cc1cnccc1[O]: N#Cc1cnccc1[O-]; 362